Conformers, computed (gas phase, atoms numbered as in the SMILES, hydrogens last, machine-learned potential, ±0.4 kJ/mol)

C=CCO/C=C/N

| conformer | shape | ΔE (kJ/mol) |
| --- | --- | --- |
| 1 | C1-C2-C3-O4 1°; C2-C3-O4-C5 179°; C3-O4-C5-C6 3°; C5-C6-N7-H15 132° | 0.00 |
| 2 | C1-C2-C3-O4 125°; C2-C3-O4-C5 179°; C3-O4-C5-C6 -2°; C5-C6-N7-H15 -130° | 0.51 |
| 3 | C1-C2-C3-O4 3°; C2-C3-O4-C5 82°; C3-O4-C5-C6 -8°; C5-C6-N7-H15 8° | 2.37 |
| 4 | C1-C2-C3-O4 -1°; C2-C3-O4-C5 175°; C3-O4-C5-C6 130°; C5-C6-N7-H15 -15° | 3.77 |
| 5 | C1-C2-C3-O4 -5°; C2-C3-O4-C5 -81°; C3-O4-C5-C6 -148°; C5-C6-N7-H15 13° | 4.97 |

C=CCO/C=C\N

| conformer | shape | ΔE (kJ/mol) |
| --- | --- | --- |
| 1 | C1-C2-C3-O4 -2°; C2-C3-O4-C5 -78°; C3-O4-C5-C6 147°; C5-C6-N7-H15 148° | 0.00 |
| 2 | C1-C2-C3-O4 125°; C2-C3-O4-C5 -70°; C3-O4-C5-C6 -170°; C5-C6-N7-H15 18° | 1.80 |
| 3 | C1-C2-C3-O4 1°; C2-C3-O4-C5 -177°; C3-O4-C5-C6 -152°; C5-C6-N7-H15 -16° | 2.94 |
| 4 | C1-C2-C3-O4 -126°; C2-C3-O4-C5 -173°; C3-O4-C5-C6 -151°; C5-C6-N7-H15 -17° | 3.17 |
| 5 | C1-C2-C3-O4 125°; C2-C3-O4-C5 177°; C3-O4-C5-C6 -155°; C5-C6-N7-H15 -19° | 3.82 |

C=CCO/C=C/N(C)C

| conformer | shape | ΔE (kJ/mol) |
| --- | --- | --- |
| 1 | C1-C2-C3-O4 0°; C2-C3-O4-C5 -179°; C3-O4-C5-C6 -4°; C5-C6-N7-C8 -136° | 0.00 |
| 2 | C1-C2-C3-O4 1°; C2-C3-O4-C5 86°; C3-O4-C5-C6 -15°; C5-C6-N7-C8 -137° | 3.30 |
| 3 | C1-C2-C3-O4 -1°; C2-C3-O4-C5 175°; C3-O4-C5-C6 138°; C5-C6-N7-C8 -137° | 3.46 |
| 4 | C1-C2-C3-O4 127°; C2-C3-O4-C5 172°; C3-O4-C5-C6 138°; C5-C6-N7-C8 -137° | 4.44 |
| 5 | C1-C2-C3-O4 126°; C2-C3-O4-C5 -180°; C3-O4-C5-C6 -138°; C5-C6-N7-C8 137° | 5.02 |

C=CCO/C=C/O

| conformer | shape | ΔE (kJ/mol) |
| --- | --- | --- |
| 1 | C1-C2-C3-O4 0°; C2-C3-O4-C5 -180°; C3-O4-C5-C6 0°; C5-C6-O7-H15 -1° | 0.00 |
| 2 | C1-C2-C3-O4 125°; C2-C3-O4-C5 178°; C3-O4-C5-C6 1°; C5-C6-O7-H15 0° | 0.38 |
| 3 | C1-C2-C3-O4 0°; C2-C3-O4-C5 -180°; C3-O4-C5-C6 -1°; C5-C6-O7-H15 179° | 3.08 |
| 4 | C1-C2-C3-O4 126°; C2-C3-O4-C5 177°; C3-O4-C5-C6 1°; C5-C6-O7-H15 -177° | 3.52 |

C=CCO/C=C\O

| conformer | shape | ΔE (kJ/mol) |
| --- | --- | --- |
| 1 | C1-C2-C3-O4 125°; C2-C3-O4-C5 -68°; C3-O4-C5-C6 -149°; C5-C6-O7-H15 1° | 0.00 |
| 2 | C1-C2-C3-O4 3°; C2-C3-O4-C5 79°; C3-O4-C5-C6 164°; C5-C6-O7-H15 -1° | 0.88 |
| 3 | C1-C2-C3-O4 -3°; C2-C3-O4-C5 174°; C3-O4-C5-C6 141°; C5-C6-O7-H15 -1° | 1.13 |
| 4 | C1-C2-C3-O4 -126°; C2-C3-O4-C5 -175°; C3-O4-C5-C6 -144°; C5-C6-O7-H15 0° | 1.17 |
| 5 | C1-C2-C3-O4 121°; C2-C3-O4-C5 74°; C3-O4-C5-C6 -136°; C5-C6-O7-H15 0° | 1.82 |

C=CCO/C=C\c1ccc(C(F)(F)F)cc1

| conformer | shape | ΔE (kJ/mol) |
| --- | --- | --- |
| 1 | C1-C2-C3-O4 124°; C2-C3-O4-C5 -71°; C3-O4-C5-C6 177°; C5-C6-C7-C8 -178°; C9-C10-C11-F12 -12° | 0.00 |
| 2 | C1-C2-C3-O4 125°; C2-C3-O4-C5 -70°; C3-O4-C5-C6 177°; C5-C6-C7-C8 1°; C9-C10-C11-F12 103° | 0.05 |
| 3 | C1-C2-C3-O4 124°; C2-C3-O4-C5 -72°; C3-O4-C5-C6 173°; C5-C6-C7-C8 1°; C9-C10-C11-F12 -10° | 0.20 |
| 4 | C1-C2-C3-O4 -4°; C2-C3-O4-C5 172°; C3-O4-C5-C6 174°; C5-C6-C7-C8 173°; C9-C10-C11-F12 78° | 2.08 |
| 5 | C1-C2-C3-O4 124°; C2-C3-O4-C5 172°; C3-O4-C5-C6 174°; C5-C6-C7-C8 178°; C9-C10-C11-F12 135° | 2.10 |